## Enthalpies of isomers of C7H11NO2, computed (gas phase, 298.15 K, ±0.8 kJ/mol)

isomer,relative enthalpy (kJ/mol)
C=CCN/C=C\OC(C)=O,0
C=CCN/C=C/OC(C)=O,8